# Heats of reaction, computed (gas phase, 298.15 K, machine-learned potential, ±0.8 kcal/mol)

reaction,reaction enthalpy (kcal/mol)
CC(=O)CNS(=O)(=O)CN + methanol (CO) = COC(C)(O)CNS(=O)(=O)CN,-11.0
CC(=O)CNS(=O)(=O)CN + methane (C) = acetaldehyde (CC=O) + CCNS(=O)(=O)CN,10.3
CC(=O)CNS(=O)(=O)CN + methylamine (CN) = CN=C(C)CNS(=O)(=O)CN + water (O),-2.3
CC(=O)CNS(=O)(=O)CN + hydroxylamine (NO) = CC(CNS(=O)(=O)CN)=NO + water (O),-8.4
CC(=O)CNS(=O)(=O)CN + hydrogen ([H][H]) = CC(O)CNS(=O)(=O)CN,-14.0
CC(=O)CNS(=O)(=O)CN + chlorine (ClCl) = CC(=O)C(Cl)NS(=O)(=O)CN + hydrogen chloride (Cl),-26.9
CC(=O)CNS(=O)(=O)CN + hydrogen cyanide (C#N) = CC(O)(C#N)CNS(=O)(=O)CN,-12.3
CC(=O)CNS(=O)(=O)CN + water (O) = CC(O)(O)CNS(=O)(=O)CN,-6.8
CSC1CCCC(C(F)(F)F)C1 + methane (C) = CSC1CCCC(C)C1 + fluoroform (FC(F)F),9.5
CSC1CCCC(C(F)(F)F)C1 + chlorine (ClCl) = CSC1CC(C(F)(F)F)CCC1Cl + hydrogen chloride (Cl),-29.8
CSC1CCCC(C(F)(F)F)C1 + hydrogen peroxide (OO) = CS(=O)C1CCCC(C(F)(F)F)C1 + water (O),-51.9
CSC1CCCC(C(F)(F)F)C1 + chlorine (ClCl) = CSC1(Cl)CCCC(C(F)(F)F)C1 + hydrogen chloride (Cl),-31.6
C=CCOCC=Cc1ccc(OC)cc1 + hydrogen ([H][H]) = CCCOCC=Cc1ccc(OC)cc1,-31.3
C=CCOCC=Cc1ccc(OC)cc1 + hydrogen bromide (Br) = COc1ccc(C=CCOCCCBr)cc1,-19.0
C=CCOCC=Cc1ccc(OC)cc1 + methane (C) = C=CCOCC=C + COc1ccc(C)cc1,7.8
C=CCOCC=Cc1ccc(OC)cc1 + hydrogen ([H][H]) = C=CCOCCCc1ccc(OC)cc1,-27.4
C=CCOCC=Cc1ccc(OC)cc1 + hydrogen chloride (Cl) = COc1ccc(C=CCOCCCCl)cc1,-15.7
C=CCOCC=Cc1ccc(OC)cc1 + bromine (BrBr) = COc1ccc(C=CCOCC(Br)CBr)cc1,-30.9
C=CCOCC=Cc1ccc(OC)cc1 + methane (C) = C=CCOC + CC=Cc1ccc(OC)cc1,4.7
C=CCOCC=Cc1ccc(OC)cc1 + water (O) = COc1ccc(C=CCOCC(C)O)cc1,-14.4